**Isomers (calculated, isolated molecules, 298.15 K)**

**C12H20O (±0.01 eV)**

| isomer | ΔH relative to the lowest isomer listed (eV) |
| --- | --- |
| CC(C)(C)C/C=C\C(=O)CC1CC1 | 0.081 |
| CC(C)(C)C/C=C/C(=O)CC1CC1 | 0.000 |

**C5H5BrO (±0.014 eV)**

| isomer | ΔH relative to the lowest isomer listed (eV) |
| --- | --- |
| CC(=O)CC#CBr | 0.846 |
| BrC#CC[C@@H]1CO1 | 2.090 |
| CC#CCC(=O)Br | 0.246 |
| O=C/C=C/C=C\Br | 0.000 |
| C=CCC(Br)=C=O | 0.552 |
| C#CCCC(=O)Br | 0.319 |
| C=C(Br)/C=C/C=O | 0.008 |
| C#CC[C@@H]1O[C@H]1Br | 1.747 |

**C8H16 (±0.016 eV)**

| isomer | ΔH relative to the lowest isomer listed (eV) |
| --- | --- |
| CC(C)(C)C1(C)CC1 | 0.785 |
| C1CCCCCCC1 | 0.387 |
| C=CC[C@@H](C)C(C)C | 0.627 |
| CC(C)C1CCCC1 (isopropylcyclopentane) | 0.000 |

**C9H10N2O4 (±0.011 eV)**

| isomer | ΔH relative to the lowest isomer listed (eV) |
| --- | --- |
| COc1ccc(C/C(=N\O)[N+](=O)[O-])cc1 | 0.000 |
| COc1ccc(C/C(=N/O)[N+](=O)[O-])cc1 | 0.054 |

**C6H11NS (±0.008 eV)**

| isomer | ΔH relative to the lowest isomer listed (eV) |
| --- | --- |
| CS[C@@H]1N[C@H]1C1CC1 | 0.000 |
| CS[C@@H]1N[C@@H]1C1CC1 | 0.102 |

**C16H17NO4S (±0.04 eV)**

| isomer | ΔH relative to the lowest isomer listed (eV) |
| --- | --- |
| CC(=O)Nc1c(COc2ccccc2)cccc1S(C)(=O)=O | 1.027 |
| CSCCO[C@@](C=O)(c1cocn1)[C@@H](C=O)c1ccccc1 | 2.733 |
| O=C(N[C@@H]1CCCCO1)c1c(O)c(O)cc2ccc(S)cc12 | 0.000 |
| CCOc1cc(O)cc(C(=O)c2csc(NC(C)=O)c2)c1C | 0.886 |

**C8H8N2O2S (±0.01 eV)**

| isomer | ΔH relative to the lowest isomer listed (eV) |
| --- | --- |
| N[C@@H]1C(=O)NC(=O)[C@@H]1c1cccs1 | 0.048 |
| N[C@@H]1C(=O)NC(=O)[C@H]1c1cccs1 | 0.000 |

**C15H22N2OS2 (±0.013 eV)**

| isomer | ΔH relative to the lowest isomer listed (eV) |
| --- | --- |
| OCC[C@@]12CSCC[C@@]1(/C=C\c1cc[nH]c1)CNCS2 | 0.387 |
| OCC[C@@]12CSCC[C@]1(/C=C/c1cc[nH]c1)CNCS2 | 0.460 |
| OCC[C@@]12CSCC[C@]1(/C=C\c1cc[nH]c1)CNCS2 | 0.436 |
| OCC[C@@]12CSCC[C@@]1(/C=C/c1cc[nH]c1)CNCS2 | 0.000 |